Conformers (computed, gas phase, atoms numbered as in the SMILES, hydrogens last, ±0.004 eV):

CN(C)C1=C[C@@H](CCl)C1:

| conformer | shape | energy above the lowest (eV) |
| --- | --- | --- |
| 1 | C1-N2-C4-C5 -151°; C5-C6-C7-Cl8 170° | 0.000 |
| 2 | C1-N2-C4-C5 151°; C5-C6-C7-Cl8 171° | 0.006 |
| 3 | C1-N2-C4-C5 -150°; C5-C6-C7-Cl8 -71° | 0.030 |
| 4 | C1-N2-C4-C5 -149°; C5-C6-C7-Cl8 51° | 0.049 |
| 5 | C1-N2-C4-C5 12°; C5-C6-C7-Cl8 51° | 0.068 |

CC(=O)O[C@@H](CC(F)(F)F)N=O:

| conformer | shape | energy above the lowest (eV) |
| --- | --- | --- |
| 1 | C1-C2-O4-C5 176°; C2-O4-C5-C6 162°; O4-C5-C6-C7 -76°; C5-C6-C7-F8 64°; O4-C5-N11-O12 7° | 0.000 |
| 2 | C1-C2-O4-C5 180°; C2-O4-C5-C6 168°; O4-C5-C6-C7 -73°; C5-C6-C7-F8 -175°; O4-C5-N11-O12 174° | 0.071 |
| 3 | C1-C2-O4-C5 -179°; C2-O4-C5-C6 -60°; O4-C5-C6-C7 -60°; C5-C6-C7-F8 68°; O4-C5-N11-O12 5° | 0.089 |
| 4 | C1-C2-O4-C5 -179°; C2-O4-C5-C6 80°; O4-C5-C6-C7 46°; C5-C6-C7-F8 168°; O4-C5-N11-O12 10° | 0.131 |
| 5 | C1-C2-O4-C5 -175°; C2-O4-C5-C6 -60°; O4-C5-C6-C7 -134°; C5-C6-C7-F8 62°; O4-C5-N11-O12 5° | 0.134 |

18
CC(=O)O[C@@H](CC(F)(F)F)N=O conformer 1, 0.000 eV
C -1.383 -2.092 1.492
C -0.880 -0.689 1.402
O -0.787 0.102 2.297
O -0.507 -0.399 0.119
C -0.103 0.920 -0.099
C 0.682 1.006 -1.388
C 2.087 0.474 -1.265
F 2.120 -0.831 -0.990
F 2.763 1.102 -0.296
F 2.757 0.659 -2.406
N -1.272 1.865 -0.246
O -2.332 1.353 -0.019
H -0.642 -2.777 1.089
H -1.600 -2.330 2.527
H -2.285 -2.184 0.890
H 0.451 1.318 0.753
H 0.757 2.050 -1.686
H 0.174 0.452 -2.175

18
CC(=O)O[C@@H](CC(F)(F)F)N=O conformer 2, 0.071 eV
C -0.164 1.821 -2.389
C 0.120 0.471 -1.814
O 0.670 -0.443 -2.361
O -0.333 0.391 -0.529
C -0.113 -0.852 0.088
C -0.380 -0.723 1.569
C 0.694 0.032 2.309
F 0.452 0.009 3.624
F 1.900 -0.513 2.114
F 0.772 1.312 1.941
N -1.109 -1.826 -0.500
O -0.922 -2.946 -0.105
H 0.294 2.585 -1.764
H -1.238 1.993 -2.392
H 0.228 1.871 -3.397
H 0.880 -1.239 -0.133
H -1.331 -0.220 1.741
H -0.421 -1.723 1.998

18
CC(=O)O[C@@H](CC(F)(F)F)N=O conformer 3, 0.089 eV
C 1.550 -1.777 1.467
C 0.845 -0.509 1.108
O 0.268 0.226 1.860
O 0.926 -0.294 -0.236
C 0.341 0.872 -0.748
C -1.155 1.041 -0.536
C -1.959 -0.063 -1.168
F -1.774 -1.239 -0.558
F -3.264 0.213 -1.110
F -1.643 -0.234 -2.459
N 1.009 2.144 -0.294
O 2.001 1.965 0.354
H 2.576 -1.739 1.108
H 1.528 -1.907 2.543
H 1.054 -2.612 0.978
H 0.554 0.851 -1.818
H -1.403 1.087 0.519
H -1.454 1.974 -1.012

18
CC(=O)O[C@@H](CC(F)(F)F)N=O conformer 4, 0.131 eV
C -2.778 0.013 -0.005
C -1.466 0.727 -0.020
O -1.217 1.787 0.490
O -0.539 0.007 -0.703
C 0.743 0.574 -0.760
C 1.572 0.349 0.492
C 1.534 -1.067 1.010
F 2.480 -1.251 1.936
F 0.362 -1.363 1.584
F 1.741 -1.962 0.039
N 1.495 0.043 -1.944
O 0.828 -0.591 -2.713
H -3.512 0.617 0.515
H -3.098 -0.185 -1.025
H -2.654 -0.945 0.496
H 0.683 1.649 -0.947
H 2.608 0.595 0.269
H 1.217 1.003 1.286